Calculated electron affinities of radicals (gas phase, 298.15 K, ±2 kJ/mol)

radical: anion, electron affinity (kJ/mol)
- N#C[CH]CC=[N+]=[N-]: N#C[CH-]CC=[N+]=[N-], 171.9
- [O]CC1CCCO1: [O-]CC1CCCO1, 190.0
- [S]c1c[nH]c2cc(-c3ccccc3)ccc12: [S-]c1c[nH]c2cc(-c3ccccc3)ccc12, 196.4
- [CH2]C(=O)Nc1cc(C(C)(C)C)no1: [CH2-]C(=O)Nc1cc(C(C)(C)C)no1, 220.5
- O=C([CH]c1ccc(F)cc1)C=CC1CC1: O=C(C=CC1CC1)[CH-]c1ccc(F)cc1, 222.7
- SC1=C[N]c2cc(-c3ccccc3)ccc21: Sc1c[n-]c2cc(-c3ccccc3)ccc12, 255.6
- CC(=O)[N]c1cc(C(C)(C)C)no1: CC(=O)[N-]c1cc(C(C)(C)C)no1, 295.3
- CC[N]C(=O)C(N)Br: CC[N-]C(=O)C(N)Br, 304.8
- N#CC(=O)C=C[C](O)C=O: N#CC(=O)C=C[C-](O)C=O, 306.0
- [C]#Cc1cncc(C2CC2)c1: [C-]#Cc1cncc(C2CC2)c1, 325.6
- C=Cc1nc(C([O])=O)c[nH]1: C=Cc1nc(C(=O)[O-])c[nH]1, 327.0
- C=CC1=NC(C(=O)O)=C[N]1: C=Cc1nc(C(=O)O)c[n-]1, 328.1
- [C]#CCC(=S)C(=O)OC: [C-]#CCC(=S)C(=O)OC, 330.5
- N#CC(=O)C=CC([O])C=O: N#CC(=O)C=CC([O-])C=O, 331.0